Reaction enthalpies from bond strengths, computed (gas phase, 298.15 K, bond dissociation enthalpies in kcal/mol, machine-learned potential, ±0.5 kcal/mol)

CC(=O)NC(C)c1conn1 + N → CC(N)c1conn1 + CC(N)=O
Broken: C-N in CC(=O)NC(C)c1conn1 86.3, N-H in N 107.2
Formed: C-N in CC(N)c1conn1 76.5, N-H in CC(N)=O 111.6
ΔH = 193.5 - 188.1 = 5.4 kcal/mol